Calculated enthalpies of isomers (gas phase, 298.15 K, ±0.3 kcal/mol)

**C8H15F3N2O**

isomer	ΔH relative to the lowest isomer listed (kcal/mol)
CN[C@H]1CNCC[C@@H](OC(F)(F)F)C1	0.6
CN[C@H]1CNCC[C@H](OC(F)(F)F)C1	0.0

**C9H16F2N4O2S**

isomer	ΔH relative to the lowest isomer listed (kcal/mol)
N#CN(CO)C[C@]1(C(F)F)CNC[C@@H](S)[C@H]1NO	3.1
N#CN(CO)C[C@]1(C(F)F)CNC[C@H](S)[C@@H]1NO	2.1
N#CN(CO)C[C@]1(C(F)F)CNC[C@H](S)[C@H]1NO	1.6
N#CN(CO)C[C@]1(C(F)F)CNC[C@@H](S)[C@@H]1NO	0.0